Calculated binding of pairs of molecules (gas phase, best geometry found, against the relaxed molecules far apart, from a machine-learned potential, ±0.1 kcal/mol):

pair	binding energy (kcal/mol)
N[C@@H](O)C(=O)O with Cc1ccccc1	5.0
C=COC(C)=O with CC=O	4.7
CC/C=N/C with C#C	4.3
C#CC[C@@H]1CN1 with c1cnc[nH]1	8.3
OCC(O)CO with CCl	4.0
F with CF	5.8
ClC(Cl)Cl with CC(C)(C)C	2.8
C[NH3+] with [H][H]	2.3